**Tautomeric equilibria (computed, isolated molecules, 298.15 K, from a machine-learned potential, ±0.7 kcal/mol)**

tautomer A,tautomer B,ΔH (A to B) (kcal/mol),ΔG (A to B) (kcal/mol)
O=C(O)CNC(=O)c1cccc(C2CC2)c1,O=C(O)CN=C(O)c1cccc(C2CC2)c1,13.2,14.1
O=C(O)CNC(=O)c1cccc(C2CC2)c1,OC(O)=CN=C(O)c1cccc(C2CC2)c1,32.8,32.9
O=C(O)CNC(=O)c1cccc(C2CC2)c1,O=C(NC=C(O)O)c1cccc(C2CC2)c1,19.4,20.3
NCOC(=O)CC(=O)O,NCOC(O)=CC(=O)O,8.1,8.9
NCOC(=O)CC(=O)O,NCOC(=O)C=C(O)O,7.7,8.5